Isomers, computed (isolated molecules, 298.15 K):

C12H22BN5O2 (±0.3 kcal/mol):

isomer                                          relative enthalpy (kcal/mol)
OB(OCN[C@@H]1CC[C@@H]2CCCC[C@@H]2C1)c1nn[nH]n1  4.1
OB(OCN[C@@H]1CC[C@H]2CCCC[C@H]2C1)c1nn[nH]n1    8.1
OB(OCN[C@@H]1CC[C@H]2CCCC[C@@H]2C1)c1nn[nH]n1   0.0
OB(OCN[C@@H]1CC[C@@H]2CCCC[C@H]2C1)c1nn[nH]n1   0.9

C10H14F2O (±0.2 kcal/mol):

isomer                        relative enthalpy (kcal/mol)
C=C/C=C(\C(=O)C(C)(C)C)C(F)F  0.0
C=C/C=C(/C(=O)C(C)(C)C)C(F)F  0.3

C11H14O3 (±0.6 kcal/mol):

isomer                      relative enthalpy (kcal/mol)
CC(=O)[C@@H](CO)COc1ccccc1  25.6
O=C(O)CC[C@@H](CO)c1ccccc1  0.0
CC(=O)O[C@@H](CO)Cc1ccccc1  5.2
COc1ccc([C@@H](CO)CC=O)cc1  33.3